Geometry, computed (isolated molecules, Å, at the energy minimum)

26
C12H8N6
N 0.812 0.451 2.876
H 2.434 -4.206 0.618
N 2.235 -3.217 0.672
H 1.388 -3.254 2.659
C 0.290 1.098 1.861
C -1.881 4.426 -1.748
H 0.111 2.151 2.035
C 1.157 -2.974 1.630
C 0.812 -1.511 1.640
N -1.759 2.307 -2.812
C -0.955 2.528 -0.540
H -0.798 3.179 0.306
H 0.286 -3.550 1.312
N -0.556 -0.940 -1.767
H 3.083 -2.767 0.993
C 0.262 -0.861 0.502
C -0.023 -1.529 -0.738
H 0.229 -2.576 -0.842
C -0.022 0.494 0.623
C -0.605 1.167 -0.505
C -1.516 3.032 -1.694
N -2.160 5.549 -1.751
N 1.071 -0.874 2.764
C -0.848 0.401 -1.656
C -1.429 1.035 -2.777
H -1.617 0.441 -3.663

Structure: N#Cc1cc2c(cn1)ncc1c(CN)nncc12

27
C11H9N5O2
N 0.919 2.995 0.643
H -0.679 0.411 2.537
C -2.351 -0.728 1.784
O -1.117 2.238 1.233
C -0.119 -0.459 0.666
C -0.045 2.052 0.674
C 0.984 0.627 -1.196
C 1.840 -0.550 -3.069
N 2.263 0.568 -3.604
H 1.592 2.956 -0.107
C -0.223 -2.932 0.675
C 0.153 -1.708 0.023
C 0.286 0.714 0.045
C -0.843 -0.506 1.981
H 2.018 -1.451 -3.643
N 1.477 1.763 -1.783
H -2.533 1.020 0.987
H -2.834 -0.631 2.761
H 0.941 -2.753 -1.669
O -2.916 0.145 0.837
H 0.635 3.903 0.972
C 0.768 -1.794 -1.201
H -0.454 -1.336 2.574
N -0.506 -3.928 1.193
H -2.534 -1.740 1.425
N 2.090 1.729 -2.914
C 1.189 -0.607 -1.822

Structure: N#Cc1cc2cnnnc2c(C(N)=O)c1CCO

15
C7H3N5
C 0.401 0.826 0.773
H 0.466 1.259 -2.564
N 0.958 2.030 1.105
C -1.295 -2.886 0.046
C 0.035 -0.071 1.806
N -1.762 -3.922 -0.171
C 0.184 0.458 -0.551
N 1.114 2.569 -1.150
H -0.583 -1.132 -1.827
C -0.706 -1.589 0.263
N -0.501 -1.242 1.566
N 1.296 2.857 0.183
C -0.393 -0.797 -0.817
H 0.202 0.212 2.837
C 0.584 1.427 -1.500

Structure: N#Cc1cc2cnnnc2cn1

14
C6H3N5
C 1.772 -1.281 -0.550
N 1.258 0.415 1.205
N -2.610 2.893 2.029
C -1.262 0.501 -0.108
C 0.977 -0.353 0.121
C -1.833 2.163 1.580
N 0.327 1.202 1.632
C -0.257 -0.357 -0.578
H 1.245 -2.430 -2.224
N 0.991 -1.738 -1.539
H 2.778 -1.623 -0.395
C -0.899 1.242 0.991
N -0.247 -1.216 -1.607
H -2.240 0.584 -0.558

Structure: N#Cc1cc2n[nH]cc2nn1